Geometry, calculated (gas phase, Å, at the energy minimum):

Cc1cc(S(=O)(=O)c2nnn(/C=N\O/C=N\O)n2)nc(Br)n1, C8H7BrN8O4S:

29
Cc1cc(S(=O)(=O)c2nnn(/C=N\O/C=N\O)n2)nc(Br)n1 C8H7BrN8O4S
C -3.771 -0.737 -0.176
C -2.553 -0.452 0.638
C -1.567 -1.416 0.864
C -0.474 -0.995 1.587
S 0.873 -2.129 1.900
O 1.261 -2.071 3.264
O 0.543 -3.361 1.260
C 2.140 -1.343 0.940
N 3.472 -1.471 1.162
N 4.049 -0.787 0.225
N 3.062 -0.261 -0.521
C 3.399 0.561 -1.609
N 2.653 1.348 -2.273
O 1.342 1.364 -1.823
C 0.635 2.304 -2.515
N -0.564 2.594 -2.229
O -1.025 1.832 -1.150
N 1.846 -0.597 -0.105
N -0.312 0.231 2.073
C -1.309 1.053 1.794
Br -1.134 2.812 2.431
N -2.417 0.791 1.111
H -3.966 -1.804 -0.240
H -4.631 -0.228 0.252
H -3.621 -0.353 -1.186
H -1.636 -2.424 0.484
H 4.443 0.509 -1.873
H 1.141 2.803 -3.326
H -1.881 2.227 -0.958

Rotational constants (GHz): 0.245, 0.193, 0.149

Cc1cc(S(C)(=O)=O)cc2conc12, C9H9NO3S:

23
Cc1cc(S(C)(=O)=O)cc2conc12 C9H9NO3S
C 2.859 -0.852 -0.704
C 1.588 -0.257 -0.192
C 0.428 -0.212 -0.907
C -0.772 0.383 -0.382
S -2.216 0.373 -1.394
C -2.823 -1.277 -1.217
O -3.177 1.261 -0.810
O -1.801 0.537 -2.756
C -0.844 0.960 0.849
C 0.349 0.939 1.622
C 0.731 1.382 2.859
O 2.010 1.075 3.072
N 2.540 0.410 1.971
C 1.540 0.335 1.113
H 3.654 -0.106 -0.707
H 2.727 -1.234 -1.713
H 3.189 -1.664 -0.056
H 0.399 -0.606 -1.914
H -3.111 -1.440 -0.182
H -3.687 -1.350 -1.874
H -2.051 -1.975 -1.529
H -1.761 1.414 1.195
H 0.230 1.903 3.655

Rotational constants (GHz): 1.286, 0.401, 0.329

Cc1cc(S)c(C(F)F)cc1Cl, C8H7ClF2S:

19
Cc1cc(S)c(C(F)F)cc1Cl C8H7ClF2S
C 0.211 -2.448 -1.812
C 0.177 -1.251 -0.913
C -1.013 -0.827 -0.326
C -1.067 0.282 0.515
S -2.627 0.668 1.261
C 0.103 0.997 0.784
C 0.073 2.169 1.716
F 1.325 2.584 2.022
F -0.557 3.230 1.126
C 1.296 0.606 0.190
C 1.323 -0.504 -0.640
Cl 2.833 -0.966 -1.349
H -0.785 -2.868 -1.925
H 0.594 -2.182 -2.796
H 0.871 -3.216 -1.409
H -1.925 -1.368 -0.536
H -2.582 1.989 1.061
H -0.456 1.953 2.644
H 2.205 1.152 0.388

Rotational constants (GHz): 1.010, 0.493, 0.343